Electron affinities of radicals (calculated, gas phase, 298.15 K, ±2 kJ/mol)

radical: anion | electron affinity (kJ/mol)
- [CH2]C(=O)NCC(=O)COC(C)=O: [CH2-]C(=O)NCC(=O)COC(C)=O | 194.2
- CC(=O)[N]CC(=O)COC(C)=O: CC(=O)[N-]CC(=O)COC(C)=O | 315.9
- CC(=O)N[CH]C(=O)COC(C)=O: CC(=O)N[CH-]C(=O)COC(C)=O | 199.8
- CC(=O)NCC(=O)[CH]OC(C)=O: CC(=O)NCC(=O)[CH-]OC(C)=O | 238.2
- [CH2]C(=O)OCC(=O)CNC(C)=O: [CH2-]C(=O)OCC(=O)CNC(C)=O | 230.3
- CC([O])c1c[nH]cn1: CC([O-])c1c[nH]cn1 | 191.3
- CC(O)C1=C[N]C=N1: CC(O)c1c[n-]cn1 | 273.0
- C=CC(OC(=O)[CH]CN)Oc1ccccc1: C=CC(OC(=O)[CH-]CN)Oc1ccccc1 | 217.8
- C=CC(OC(=O)CC[NH])Oc1ccccc1: C=CC(OC(=O)CC[NH-])Oc1ccccc1 | 136.9
- [O]C(=CC(=O)Cc1cccs1)C1CCC1: O=C(C=C([O-])C1CCC1)Cc1cccs1 | 297.7
- O=C([CH]c1cccs1)C=C(O)C1CCC1: O=C(C=C(O)C1CCC1)[CH-]c1cccs1 | 223.1